Conformers, computed (gas phase, atoms numbered as in the SMILES, hydrogens last, ±0.1 kcal/mol)

O=C(O)[C@@H](F)CC(F)(F)F:

conformer: shape, energy above the lowest (kcal/mol)
1: O1-C2-O3-H11 0°; O1-C2-C4-F5 -165°; C2-C4-C6-C7 165°; C4-C6-C7-F8 -175°, 0.00
2: O1-C2-O3-H11 179°; O1-C2-C4-F5 -176°; C2-C4-C6-C7 168°; C4-C6-C7-F8 65°, 0.06
3: O1-C2-O3-H11 0°; O1-C2-C4-F5 -7°; C2-C4-C6-C7 168°; C4-C6-C7-F8 63°, 0.23
4: O1-C2-O3-H11 1°; O1-C2-C4-F5 -179°; C2-C4-C6-C7 -69°; C4-C6-C7-F8 -71°, 0.72
5: O1-C2-O3-H11 -1°; O1-C2-C4-F5 -2°; C2-C4-C6-C7 -58°; C4-C6-C7-F8 58°, 1.09

O=C(O)[C@@H](F)CCO:

1: O1-C2-O3-H9 -178°; O1-C2-C4-F5 174°; C2-C4-C6-C7 70°; C4-C6-C7-O8 -81°; C6-C7-O8-H15 66°; hydrogen bond O8-H···O1 1.94 Å, 0.00
2: O1-C2-O3-H9 -180°; O1-C2-C4-F5 -179°; C2-C4-C6-C7 176°; C4-C6-C7-O8 -60°; C6-C7-O8-H15 177°, 0.31
3: O1-C2-O3-H9 0°; O1-C2-C4-F5 173°; C2-C4-C6-C7 176°; C4-C6-C7-O8 -63°; C6-C7-O8-H15 172°, 0.47
4: O1-C2-O3-H9 -179°; O1-C2-C4-F5 177°; C2-C4-C6-C7 75°; C4-C6-C7-O8 62°; C6-C7-O8-H15 -167°, 0.77
5: O1-C2-O3-H9 0°; O1-C2-C4-F5 177°; C2-C4-C6-C7 172°; C4-C6-C7-O8 -62°; C6-C7-O8-H15 -69°, 0.78

O=C(O)[C@@H](F)COc1ccccc1:

1: O1-C2-O3-H14 179°; O1-C2-C4-F5 174°; C2-C4-C6-O7 -56°; C4-C6-O7-C8 -180°; C6-O7-C8-C9 -3°, 0.00
2: O1-C2-O3-H14 1°; O1-C2-C4-F5 177°; C2-C4-C6-O7 -56°; C4-C6-O7-C8 180°; C6-O7-C8-C9 178°, 0.31
3: O1-C2-O3-H14 179°; O1-C2-C4-F5 -177°; C2-C4-C6-O7 170°; C4-C6-O7-C8 179°; C6-O7-C8-C9 1°, 0.44
4: O1-C2-O3-H14 -180°; O1-C2-C4-F5 -179°; C2-C4-C6-O7 163°; C4-C6-O7-C8 -77°; C6-O7-C8-C9 178°, 0.63
5: O1-C2-O3-H14 0°; O1-C2-C4-F5 -174°; C2-C4-C6-O7 168°; C4-C6-O7-C8 177°; C6-O7-C8-C9 4°, 0.71

O=C(O)[C@@H](F)Cc1ccc(F)cc1:

1: O1-C2-O3-H14 179°; O1-C2-C4-F5 177°; C2-C4-C6-C7 -58°; C4-C6-C7-C8 -86°, 0.00
2: O1-C2-O3-H14 1°; O1-C2-C4-F5 178°; C2-C4-C6-C7 -58°; C4-C6-C7-C8 -81°, 0.34
3: O1-C2-O3-H14 -179°; O1-C2-C4-F5 179°; C2-C4-C6-C7 174°; C4-C6-C7-C8 86°, 1.04
4: O1-C2-O3-H14 -1°; O1-C2-C4-F5 169°; C2-C4-C6-C7 174°; C4-C6-C7-C8 85°, 1.06
5: O1-C2-O3-H14 -1°; O1-C2-C4-F5 -17°; C2-C4-C6-C7 176°; C4-C6-C7-C8 -98°, 1.14

O=C(O)[C@@H](F)Cc1cccs1:

1: O1-C2-O3-H12 179°; O1-C2-C4-F5 178°; C2-C4-C6-C7 -58°; C4-C6-C7-C8 88°, 0.00
2: O1-C2-O3-H12 1°; O1-C2-C4-F5 178°; C2-C4-C6-C7 -57°; C4-C6-C7-C8 98°, 0.44
3: O1-C2-O3-H12 -180°; O1-C2-C4-F5 -180°; C2-C4-C6-C7 173°; C4-C6-C7-C8 88°, 1.03
4: O1-C2-O3-H12 -1°; O1-C2-C4-F5 -15°; C2-C4-C6-C7 176°; C4-C6-C7-C8 81°, 1.17
5: O1-C2-O3-H12 1°; O1-C2-C4-F5 -82°; C2-C4-C6-C7 67°; C4-C6-C7-C8 -88°, 1.23

O=C(O)C[C@@H](F)Br:

1: O1-C2-O3-H8 1°; O1-C2-C4-C5 25°; C2-C4-C5-F6 70°, 0.00
2: O1-C2-O3-H8 0°; O1-C2-C4-C5 -25°; C2-C4-C5-F6 168°, 0.10
3: O1-C2-O3-H8 1°; O1-C2-C4-C5 -137°; C2-C4-C5-F6 61°, 0.64
4: O1-C2-O3-H8 -1°; O1-C2-C4-C5 136°; C2-C4-C5-F6 177°, 0.70
5: O1-C2-O3-H8 0°; O1-C2-C4-C5 9°; C2-C4-C5-F6 -61°, 2.82